## Vibrations (calculated, isolated molecules, harmonic)

### COC[C@@H]1CC[C@@H](Sc2c[nH]c(CO)n2)O[C@]2(C(=O)OC)C[C@H]12, C15H22N2O5S

Harmonic vibrations (cm^-1): 29, 46, 54, 58, 65, 70, 81, 99, 123, 130, 146, 152, 168, 181, 189, 207, 234, 250, 260, 273, 293, 297, 322, 344, 363, 385, 393, 420, 438, 440, 497, 504, 513, 545, 560, 600, 627, 660, 668, 704, 760, 768, 775, 794, 801, 820, 872, 901, 913, 922, 944, 960, 976, 985, 990, 1015, 1021, 1045, 1056, 1067, 1072, 1075, 1106, 1106, 1117, 1130, 1170, 1176, 1186, 1191, 1195, 1201, 1213, 1215, 1225, 1238, 1255, 1261, 1276, 1291, 1304, 1322, 1348, 1364, 1369, 1381, 1385, 1393, 1400, 1414, 1426, 1433, 1474, 1478, 1482, 1482, 1485, 1500, 1500, 1503, 1505, 1512, 1516, 1529, 1542, 1588, 1747, 2966, 2993, 3002, 3016, 3035, 3043, 3048, 3057, 3063, 3080, 3094, 3109, 3118, 3140, 3148, 3154, 3173, 3177, 3269, 3286, 3668, 3718
Zero-point energy: 233.3 kcal/mol
Entropy at 298.15 K (vibrations below 60 cm^-1 counted as 60): 665.7 J/(mol K)
Rotational constants (GHz): 0.401, 0.171, 0.140

### COC[C@@H]1CC[C@H](Sc2c[nH]c(CO)n2)O[C@@]2(C(=O)OC)C[C@@H]12, C15H22N2O5S

Harmonic vibrations (cm^-1): 12, 34, 43, 47, 50, 66, 68, 77, 78, 104, 131, 147, 157, 179, 190, 200, 212, 234, 237, 252, 287, 291, 313, 318, 343, 365, 380, 390, 424, 441, 465, 507, 518, 529, 536, 579, 614, 658, 697, 717, 748, 763, 777, 793, 800, 807, 853, 896, 904, 919, 948, 968, 978, 1003, 1022, 1026, 1043, 1048, 1052, 1066, 1073, 1100, 1103, 1108, 1119, 1136, 1172, 1180, 1182, 1187, 1198, 1209, 1218, 1226, 1228, 1233, 1263, 1269, 1274, 1278, 1293, 1314, 1318, 1347, 1359, 1361, 1376, 1396, 1409, 1418, 1442, 1455, 1478, 1481, 1490, 1493, 1494, 1498, 1500, 1503, 1505, 1510, 1524, 1527, 1542, 1593, 1787, 2966, 2993, 3004, 3008, 3033, 3034, 3047, 3048, 3051, 3062, 3084, 3089, 3101, 3139, 3140, 3148, 3174, 3190, 3236, 3297, 3667, 3721
Zero-point energy: 232.6 kcal/mol
Entropy at 298.15 K (vibrations below 60 cm^-1 counted as 60): 685.5 J/(mol K)
Rotational constants (GHz): 0.468, 0.123, 0.109

### COCC1CN(B(O)O)C1, C5H12BNO3

Harmonic vibrations (cm^-1): 17, 70, 88, 114, 124, 159, 220, 236, 315, 333, 381, 417, 481, 492, 580, 611, 659, 790, 894, 914, 919, 959, 988, 1023, 1088, 1115, 1116, 1158, 1162, 1166, 1176, 1189, 1199, 1242, 1244, 1304, 1309, 1343, 1393, 1406, 1420, 1481, 1500, 1508, 1510, 1521, 1525, 1544, 2966, 2994, 3000, 3019, 3046, 3049, 3064, 3090, 3102, 3142, 3893, 3899
Zero-point energy: 116.8 kcal/mol
Entropy at 298.15 K (vibrations below 60 cm^-1 counted as 60): 438.1 J/(mol K)
Rotational constants (GHz): 2.357, 0.678, 0.651